## Computed enthalpies of homolysis (isolated molecules, 298.15 K, ±1.8 kJ/mol)

### S=CCBr

{"bond": "C-H", "radicals_formed": "S=[C]CBr + [H] (hydrogen atom)", "enthalpy_of_homolysis_kj_per_mol": 391}
{"bond": "C-C", "radicals_formed": "[CH]=S + [CH2]Br", "enthalpy_of_homolysis_kj_per_mol": 348}
{"bond": "C-H", "radicals_formed": "S=C[CH]Br + [H] (hydrogen atom)", "enthalpy_of_homolysis_kj_per_mol": 330}
{"bond": "C-Br", "radicals_formed": "[CH2]C=S + [Br] (bromine atom)", "enthalpy_of_homolysis_kj_per_mol": 207}

### Fc1cccc(Br)n1

{"bond": "C-F", "radicals_formed": "[F] (fluorine atom) + Brc1ccc[c]n1", "enthalpy_of_homolysis_kj_per_mol": 529}
{"bond": "C-H", "radicals_formed": "Fc1[c]ccc(Br)n1 + [H] (hydrogen atom)", "enthalpy_of_homolysis_kj_per_mol": 485}
{"bond": "C-H", "radicals_formed": "Fc1cc[c]c(Br)n1 + [H] (hydrogen atom)", "enthalpy_of_homolysis_kj_per_mol": 485}
{"bond": "C-H", "radicals_formed": "Fc1c[c]cc(Br)n1 + [H] (hydrogen atom)", "enthalpy_of_homolysis_kj_per_mol": 474}
{"bond": "C-Br", "radicals_formed": "Fc1ccc[c]n1 + [Br] (bromine atom)", "enthalpy_of_homolysis_kj_per_mol": 326}

### CCC=[N+](C)[O-]

{"bond": "C-H", "radicals_formed": "CC[C]=[N+](C)[O-] + [H] (hydrogen atom)", "enthalpy_of_homolysis_kj_per_mol": 470}
{"bond": "C-C", "radicals_formed": "[CH2]C (ethyl radical) + [CH]=[N+](C)[O-]", "enthalpy_of_homolysis_kj_per_mol": 447}
{"bond": "C-H", "radicals_formed": "[CH2]CC=[N+](C)[O-] + [H] (hydrogen atom)", "enthalpy_of_homolysis_kj_per_mol": 427}
{"bond": "C-H", "radicals_formed": "[CH2][N+]([O-])=CCC + [H] (hydrogen atom)", "enthalpy_of_homolysis_kj_per_mol": 398}
{"bond": "C-H", "radicals_formed": "C[CH]C=[N+](C)[O-] + [H] (hydrogen atom)", "enthalpy_of_homolysis_kj_per_mol": 314}
{"bond": "C-C", "radicals_formed": "[CH3] (methyl radical) + [CH2]C=[N+](C)[O-]", "enthalpy_of_homolysis_kj_per_mol": 273}

### CC(=O)C1CCCC1=O

{"bond": "C-H", "radicals_formed": "CC(=O)C1[CH]CCC1=O + [H] (hydrogen atom)", "enthalpy_of_homolysis_kj_per_mol": 417}
{"bond": "C-H", "radicals_formed": "CC(=O)C1C[CH]CC1=O + [H] (hydrogen atom)", "enthalpy_of_homolysis_kj_per_mol": 414}
{"bond": "C-H", "radicals_formed": "[CH2]C(=O)C1CCCC1=O + [H] (hydrogen atom)", "enthalpy_of_homolysis_kj_per_mol": 403}
{"bond": "C-H", "radicals_formed": "CC(=O)C1CC[CH]C1=O + [H] (hydrogen atom)", "enthalpy_of_homolysis_kj_per_mol": 380}
{"bond": "C-H", "radicals_formed": "CC(=O)[C]1CCCC1=O + [H] (hydrogen atom)", "enthalpy_of_homolysis_kj_per_mol": 366}
{"bond": "C-C", "radicals_formed": "[CH3] (methyl radical) + O=[C]C1CCCC1=O", "enthalpy_of_homolysis_kj_per_mol": 366}
{"bond": "C-C", "radicals_formed": "C[C]=O (acetyl radical) + O=C1[CH]CCC1", "enthalpy_of_homolysis_kj_per_mol": 317}